Geometry, calculated (isolated molecules, Å, at the energy minimum)

25
C8H8N4O4S
O 0.6184 0.3935 -1.2203
S 0.0143 1.2408 2.0916
O 0.4705 -0.1157 2.0018
N -2.9956 0.8870 -0.4358
H 2.5868 -1.1381 -2.0901
C 0.0812 -0.6742 -0.9998
C 2.2886 -3.2560 -2.0741
H 0.8452 3.3040 1.3465
N 2.0187 -1.9428 -1.8903
H -2.4731 3.1944 1.7486
C 0.7718 -1.9224 -1.3507
C -2.3536 2.3204 1.1324
H 1.3400 1.9413 0.2826
N 0.3107 -3.1432 -1.2171
H 2.1155 2.1693 1.8851
C -1.2887 -0.8256 -0.3925
C -1.3999 1.3579 1.0807
C -1.8659 0.4653 0.0683
H -1.9490 -1.2773 -1.1338
O -0.3091 1.8258 3.3566
H 3.2085 -3.6278 -2.4875
C 1.2012 2.2786 1.3052
H -1.2098 -1.5308 0.4352
N 1.2792 -3.9974 -1.6803
O -3.3059 2.0732 0.2377
SMILES: CS(=O)(=O)c1conc1CC(=O)c1nnc[nH]1

10
CH6O2Si
Si -0.4579 1.0492 0.2089
C 0.0523 -1.4952 -0.4122
O 1.0679 1.6157 0.3798
H -0.8074 1.3896 -1.1783
H -0.1371 -1.2598 -1.4614
H 1.1289 -1.5110 -0.2438
H -0.3554 -2.4781 -0.1942
H 1.4516 1.6051 1.2556
H -1.3648 1.6409 1.2007
O -0.5780 -0.5566 0.4449
SMILES: CO[SiH2]O

33
C10H17NO4S
H 2.1264 -1.2882 0.7366
C 3.0937 0.4110 -0.1447
O 0.0512 -2.6569 -2.0914
C -1.7675 0.3313 1.2061
H -1.5172 1.9269 -0.2303
S -1.4016 1.3216 2.6768
C -2.2750 1.1806 0.0430
H -3.0156 0.8657 -1.8282
H -1.9771 -1.8962 -0.0627
O 2.7559 1.3832 -1.1321
C 0.2170 1.9354 2.1475
H -0.3450 -1.2389 1.6129
H 0.0952 2.6540 1.3325
C 1.8871 -0.4832 0.0406
H -2.5825 -0.3247 1.5185
H -0.6691 0.1164 -1.9171
H 3.3508 0.8941 0.7985
C -1.5142 -0.4877 -1.5596
H -1.8602 -1.0934 -2.3937
H 0.4679 1.0826 -0.1831
C -0.1453 -2.5187 -0.7628
H 3.9430 -0.1910 -0.4769
H 1.6588 -0.9292 -0.9279
O 1.0844 0.9097 1.7616
C 0.6806 0.2889 0.5396
H 0.6506 2.4349 3.0099
H 0.6161 -3.4335 -2.1963
N -2.6345 0.3118 -1.0739
H -3.1631 1.7216 0.3646
C -0.5782 -0.5568 0.7936
C -1.0725 -1.3832 -0.4088
O 0.3438 -3.2705 0.0391
H 3.4962 1.9826 -1.2320
SMILES: O=C(O)[C@@H]1CNC[C@@H]2SCO[C@@H](CCO)[C@@H]21

17
C7H4F2N4
F -0.7344 -3.0454 1.8122
N 1.6419 -0.4090 -0.3708
H -1.9163 2.4107 0.1207
N 1.1494 3.1665 -0.7675
C -1.2913 -2.4770 0.7140
C -0.8734 2.2500 -0.1186
C -0.4873 -1.2724 0.3126
F -1.2472 -3.4035 -0.2755
C 1.7058 1.9827 -0.7346
C -0.3362 0.9398 -0.0589
H -2.3264 -2.2217 0.9250
C 1.0112 0.7973 -0.3837
H 2.7549 1.9288 -0.9938
H 1.3422 -2.4059 -0.0023
N -0.1743 3.3037 -0.4537
C 0.8896 -1.4232 -0.0259
N -1.1081 -0.1215 0.3006
SMILES: FC(F)c1cnc2cnncc2n1

29
C12H16O
C 1.2488 1.6881 1.5811
C -0.8970 0.2343 -0.1810
C 2.3528 0.7065 1.8361
H 0.0936 -1.9270 -3.0738
H 2.4375 0.4964 2.9043
C -0.6094 0.0685 1.1757
H -0.4468 -0.7880 -4.3127
C -0.1354 1.2499 1.9886
H -2.2974 -1.3440 -2.7996
H -0.5208 -1.3406 2.7884
H 0.6531 3.5703 0.8383
H -0.1346 0.9747 3.0461
C -1.5286 -0.6514 -2.4521
H -1.8716 0.3632 -2.6571
H -0.8046 1.2200 -0.6235
C -1.4105 -2.0998 -0.3935
H -1.2349 -3.2586 1.4003
H 0.9313 -0.0128 -1.9945
C -1.1363 -2.2784 0.9549
C 1.4636 2.8751 1.0103
C -1.2982 -0.8354 -0.9781
H -1.7217 -2.9418 -0.9986
H 3.3087 1.0842 1.4811
C -0.7355 -1.1977 1.7372
H -0.8279 2.0837 1.8660
O 0.7702 0.0282 -2.9414
C -0.2507 -0.9026 -3.2486
H 2.1471 -0.2444 1.3418
H 2.4551 3.1796 0.7043
SMILES: C=C(C)Cc1cccc(CCO)c1